**Computed electron affinities of radicals (gas phase, 298.15 K, from a machine-learned potential, ±2 kJ/mol)**

radical: anion; electron affinity (kJ/mol)
- N#Cc1ccc2c(c1)[N]C=C2C=O: N#Cc1ccc2c(C=O)c[n-]c2c1; 365